A relaxed molecule, calculated positions (Å). Atoms in the order of the SMILES, hydrogens last

COc1ccc(CC(=O)OC(=O)CC=O)cc1:

Angles: C1–O2–C3 117°, O2–C3–C4 124°, O2–C3–C17 116°, C4–C3–C17 120°, C3–C4–C5 119°, C4–C5–C6 122°, C5–C6–C7 121°, C5–C6–C16 118°, C7–C6–C16 120°, C6–C7–C8 113°, C7–C8–O9 126°, C7–C8–O10 115°, O9–C8–O10 119°, C8–O10–C11 119°, O10–C11–O12 123°, O10–C11–C13 111°, O12–C11–C13 126°, C11–C13–C14 112°, C13–C14–O15 123°, C6–C16–C17 121°, C3–C17–C16 120°

{"atoms": ["C", "O", "C", "C", "C", "C", "C", "C", "O", "O", "C", "O", "C", "C", "O", "C", "C", "H", "H", "H", "H", "H", "H", "H", "H", "H", "H", "H", "H"],
 "positions": [[-0.546, 3.511, 1.618], [0.615, 3.05, 0.946], [0.772, 1.708, 0.857], [-0.048, 0.776, 1.486], [0.181, -0.584, 1.283], [1.21, -1.035, 0.468], [1.376, -2.499, 0.155], [1.158, -2.824, -1.31], [1.772, -3.621, -1.943], [0.231, -2.011, -1.976], [-0.937, -1.702, -1.349], [-1.486, -2.444, -0.583], [-1.432, -0.349, -1.772], [-2.678, 0.047, -1.022], [-2.808, 1.125, -0.496], [2.046, -0.084, -0.129], [1.835, 1.269, 0.061], [-0.519, 3.245, 2.677], [-0.536, 4.59, 1.518], [-1.447, 3.104, 1.158], [-0.875, 1.087, 2.102], [-0.484, -1.302, 1.746], [2.377, -2.86, 0.385], [0.667, -3.093, 0.73], [-1.648, -0.382, -2.843], [-0.645, 0.388, -1.611], [-3.479, -0.706, -0.981], [2.858, -0.409, -0.767], [2.468, 2.007, -0.41]]}